## Calculated heats of reaction (isolated molecules, 298.15 K, machine-learned potential, ±0.03 eV)

reaction: type; reaction enthalpy (eV); ΔG (eV); log10 K
COC(=O)c1ccc2c(CO)c[nH]c2c1 + C → CO + COC(=O)c1ccc2c(C)c[nH]c2c1: exchange of groups with methane; 0.218; 0.131; -2.2
COC(=O)c1ccc2c(CO)c[nH]c2c1 + ClCl → COC(=O)c1ccc2c(C(O)Cl)c[nH]c2c1 + Cl: chlorination of a saturated carbon; -1.449; -1.397; 23.6
COC(=O)c1ccc2c(CO)c[nH]c2c1 + O[N+](=O)[O-] → COC(=O)c1ccc2c(CO)c[nH]c2c1[N+](=O)[O-] + O: nitration of the aromatic ring with nitric acid; -1.120; -1.036; 17.5
COC(=O)c1ccc2c(CO)c[nH]c2c1 + ClCl → O=C(OCCl)c1ccc2c(CO)c[nH]c2c1 + Cl: chlorination of a saturated carbon; -1.173; -1.148; 19.4
CC(C)C1CC(C(N)=O)CCC1=O + ClCl → CC(C)C1CC(Cl)(C(N)=O)CCC1=O + Cl: chlorination of a saturated carbon; -1.395; -1.323; 22.4
CC(C)C1CC(C(N)=O)CCC1=O + C → CC1CC(C(N)=O)CCC1=O + CCC: exchange of groups with methane; 0.128; 0.034; -0.6
CC(C)C1CC(C(N)=O)CCC1=O + O → CC(C)C1CC(C(=O)O)CCC1=O + N: hydrolysis of the C(=O)-N bond; 0.020; 0.062; -1.0
CC(C)C1CC(C(N)=O)CCC1=O + CN → CN=C1CCC(C(N)=O)CC1C(C)C + O: imine formation with methylamine; 0.012; 0.072; -1.2
CC(C)NC(=S)NBr + ClCl → CC(C)(Cl)NC(=S)NBr + Cl: chlorination of a saturated carbon; -1.208; -1.157; 19.6
CC(C)NC(=S)NBr + C → CC + CCNC(=S)NBr: exchange of groups with methane; 0.252; 0.204; -3.4
CC(C)NC(=S)NBr + ClCl → CC(CCl)NC(=S)NBr + Cl: chlorination of a saturated carbon; -1.236; -1.195; 20.2
CC1CC(N)OC1=O + ClCl → CC1(Cl)CC(N)OC1=O + Cl: chlorination of a saturated carbon; -1.261; -1.222; 20.7
CC1CC(N)OC1=O + ClCl → NC1CC(CCl)C(=O)O1 + Cl: chlorination of a saturated carbon; -1.151; -1.133; 19.2